**Computed bond lengths and angles (gas phase, atoms numbered as in the SMILES, hydrogens last)**

C[S@](=O)[C@@H](N)C(=O)NCCCO

bond	length (Å)
C1-S2	1.795
S2=O3	1.491
S2-C4	1.863
C4-N5	1.423
C4-C6	1.519
C6=O7	1.228
C6-N8	1.341
N8-C9	1.458
C9-C10	1.522
C10-C11	1.522
C11-O12	1.413

angle	value (degrees)
C1-S2-O3	107.2
C1-S2-C4	98.5
O3-S2-C4	106.1
S2-C4-N5	113.9
S2-C4-C6	109.0
N5-C4-C6	110.5
C4-C6-O7	120.4
C4-C6-N8	114.8
O7-C6-N8	124.7
C6-N8-C9	121.7
N8-C9-C10	113.2
C9-C10-C11	113.3
C10-C11-O12	112.3

O[C@H]1CC[C@H](/C=N\c2cccc3c2CCSCC3)C1

bond	length (Å)
O1-C2	1.420
C2-C3	1.543
C3-C4	1.545
C4-C5	1.532
C5-C6	1.496
C6=N7	1.275
N7-C8	1.419
C8:C9	1.396
C9:C10	1.385
C10:C11	1.391
C11:C12	1.390
C12:C13	1.404
C13-C14	1.506
C14-C15	1.553
C15-S16	1.807
S16-C17	1.811
C17-C18	1.534
C5-C19	1.535
C19-C2	1.528
C13:C8	1.399
C18-C12	1.502

angle	value (degrees)
O1-C2-C3	112.4
O1-C2-C19	111.5
C3-C2-C19	104.1
C2-C3-C4	106.2
C3-C4-C5	104.8
C4-C5-C6	114.7
C4-C5-C19	102.1
C6-C5-C19	114.2
C5-C6-N7	126.8
C6-N7-C8	118.0
N7-C8-C9	117.5
N7-C8-C13	122.1
C9-C8-C13	120.3
C8-C9-C10	120.2

N[C@H]1NC(=O)[C@H]1CCl

bond	length (Å)
N1-C2	1.434
C2-N3	1.457
N3-C4	1.368
C4=O5	1.202
C4-C6	1.541
C6-C7	1.501
C7-Cl8	1.791
C6-C2	1.570

angle	value (degrees)
N1-C2-N3	112.5
N1-C2-C6	122.3
N3-C2-C6	86.9
C2-N3-C4	96.5
N3-C4-O5	133.2
N3-C4-C6	91.3
O5-C4-C6	135.5
C4-C6-C7	115.1
C4-C6-C2	85.3
C7-C6-C2	118.1
C6-C7-Cl8	110.6

N[C@H]1NC(=O)[C@@H]1CCl

bond	length (Å)
N1-C2	1.429
C2-N3	1.480
N3-C4	1.371
C4=O5	1.201
C4-C6	1.537
C6-C7	1.506
C7-Cl8	1.788
C6-C2	1.547

angle	value (degrees)
N1-C2-N3	118.7
N1-C2-C6	115.6
N3-C2-C6	86.9
C2-N3-C4	95.1
N3-C4-O5	133.4
N3-C4-C6	91.3
O5-C4-C6	135.2
C4-C6-C7	116.6
C4-C6-C2	86.1
C7-C6-C2	119.4
C6-C7-Cl8	111.9